Torsional energies (computed, gas phase, the rest relaxed at each angle, atoms numbered as in the SMILES, hydrogens last, ±0.004 eV):

O=[N+]([O-])CP:

O1-N2-C4-P5 angle (degrees): relative energy (eV)
-150: 0.062
-120: 0.023
-90: 0.000
-60: 0.023
-30: 0.064
0: 0.077
30: 0.064
60: 0.023
90: 0.000
120: 0.023
150: 0.062
180: 0.077

C#C/C=C/S:

C3-C4-S5-H9 angle (degrees): relative energy (eV)
-150: 0.018
-120: 0.063
-90: 0.118
-60: 0.114
-30: 0.044
0: 0.000
30: 0.044
60: 0.114
90: 0.118
120: 0.063
150: 0.018
180: 0.013

CS/C=C/CBr:

C3-C4-C5-Br6 angle (degrees): relative energy (eV)
-150: 0.061
-120: 0.002
-90: 0.025
-60: 0.102
-30: 0.065
0: 0.054
30: 0.065
60: 0.102
90: 0.025
120: 0.002
150: 0.061
180: 0.170